## Geometry and vibrations (computed, gas phase, Å, at the energy minimum)

### C1CSCS[C@H]2OOC[C@H]2C1, C7H12O2S2

Harmonic vibrations (cm^-1): 72, 108, 152, 176, 213, 232, 295, 312, 323, 366, 373, 440, 452, 630, 662, 677, 704, 735, 771, 801, 840, 862, 868, 902, 948, 975, 1016, 1042, 1059, 1096, 1102, 1144, 1151, 1184, 1229, 1243, 1252, 1274, 1296, 1298, 1324, 1340, 1361, 1379, 1403, 1411, 1447, 1458, 1481, 1484, 1498, 3016, 3025, 3029, 3049, 3054, 3059, 3066, 3071, 3082, 3114, 3121, 3124
Zero-point energy: 5.125 eV
Entropy at 298.15 K (vibrations below 60 cm^-1 counted as 60): 420.7 J/(mol K)
Rotational constants (GHz): 1.326, 0.696, 0.543

23
C7H12O2S2
C -0.3077 1.5269 -0.1243
O 0.1372 2.5210 -2.1003
C 0.2446 -1.9668 -0.0577
C 0.6391 1.2069 -2.2613
O 0.2913 2.7033 -0.6633
C 0.0034 0.3910 -1.1356
H -0.9531 -0.0132 -1.4677
H -0.4879 -2.7909 1.7866
S 0.3868 1.4220 1.5388
H 0.3432 0.8831 -3.2571
H -1.8663 1.4018 2.3895
C -1.0432 0.6897 2.3538
H -0.7224 0.4763 3.3722
H 1.7291 1.2098 -2.1722
S -1.7211 -0.7899 1.5715
H 1.4026 -1.1240 -1.6174
H -1.3861 1.6639 -0.0291
H -0.5955 -2.2906 -0.6773
H 1.7114 -0.3768 -0.0672
C -0.2340 -1.8124 1.3817
H 0.5476 -1.3849 2.0095
H 0.9662 -2.7882 -0.0640
C 0.9149 -0.7582 -0.7091

### C1CSCS[C@H]2OOC[C@@H]2C1, C7H12O2S2

Harmonic vibrations (cm^-1): 81, 85, 139, 174, 205, 233, 270, 302, 347, 356, 368, 419, 471, 610, 659, 694, 702, 759, 768, 820, 846, 852, 878, 897, 966, 988, 1002, 1037, 1071, 1090, 1108, 1127, 1156, 1189, 1205, 1235, 1253, 1260, 1294, 1310, 1320, 1335, 1357, 1376, 1397, 1406, 1455, 1475, 1487, 1496, 1508, 3023, 3039, 3045, 3052, 3057, 3062, 3063, 3071, 3086, 3114, 3119, 3123
Zero-point energy: 5.126 eV
Entropy at 298.15 K (vibrations below 60 cm^-1 counted as 60): 423.4 J/(mol K)
Rotational constants (GHz): 1.260, 0.723, 0.529

23
C7H12O2S2
H 2.1848 1.1863 -0.0353
C 0.9419 -0.5078 -0.4754
S -1.7234 -1.5181 -0.3746
H 0.4279 2.8774 0.2436
O 1.8922 -2.4615 0.4621
H -1.4758 0.8899 -1.0830
C 0.2435 1.9829 -0.3543
H -0.1146 -1.1005 1.3385
H 0.5981 -0.3949 -1.5048
H -1.8112 2.5669 -0.6628
H 1.0617 0.7797 1.2417
O 0.4843 -2.7170 0.1969
C -0.0524 -1.4051 0.2915
H -3.5982 -0.3877 0.4188
C 2.1857 -1.4130 -0.4577
H 0.5268 2.2337 -1.3806
H 3.0752 -0.9205 -0.0694
S -1.8723 1.1147 1.2391
C -2.5975 -0.5011 0.8323
C -1.2524 1.6809 -0.3675
C 1.1582 0.8694 0.1582
H 2.3886 -1.8339 -1.4432
H -2.6711 -1.0206 1.7859

### C1Cc2[nH]nnc2NCS1, C5H8N4S

Harmonic vibrations (cm^-1): 70, 163, 222, 274, 292, 326, 383, 461, 506, 554, 591, 652, 680, 706, 720, 744, 800, 876, 938, 990, 1012, 1039, 1102, 1128, 1177, 1199, 1206, 1267, 1289, 1311, 1315, 1325, 1353, 1410, 1460, 1468, 1472, 1482, 1565, 1659, 2991, 3026, 3047, 3072, 3111, 3121, 3570, 3662
Zero-point energy: 3.892 eV
Entropy at 298.15 K (vibrations below 60 cm^-1 counted as 60): 376.1 J/(mol K)
Rotational constants (GHz): 2.406, 0.938, 0.704

18
C5H8N4S
H 0.9628 2.2970 -1.9388
H -0.1293 -2.4362 0.4206
S 0.6100 0.0136 -2.3078
H 1.0583 -2.1915 -1.6821
C -0.3156 -1.5318 -0.1648
H -1.0328 -1.4512 2.5702
H -0.4140 2.7521 -0.1841
C -0.5759 -0.4016 0.7717
C 0.7887 1.4706 -1.2538
H -1.2015 -1.7188 -0.7753
C 0.8704 -1.2950 -1.0926
N -0.3748 1.7803 -0.4555
N -1.1843 0.5607 2.7028
H 1.6896 1.3184 -0.6486
H 1.7735 -1.0720 -0.5225
N -0.9383 -0.5853 2.0700
C -0.6100 0.9721 0.6505
N -0.9768 1.5185 1.8402

### C1Cc2n[nH]nc2[C@H](N[C@H]2CC[C@H]3OCN[C@H]32)C1, C12H19N5O

Harmonic vibrations (cm^-1): 26, 50, 63, 79, 118, 172, 189, 212, 241, 272, 311, 323, 342, 386, 433, 448, 482, 507, 516, 579, 611, 629, 663, 684, 712, 713, 781, 786, 806, 825, 846, 879, 892, 904, 908, 932, 961, 972, 994, 997, 1007, 1035, 1051, 1061, 1078, 1080, 1099, 1127, 1153, 1164, 1176, 1182, 1192, 1203, 1205, 1216, 1229, 1250, 1270, 1275, 1286, 1309, 1316, 1328, 1336, 1343, 1350, 1354, 1366, 1368, 1379, 1388, 1392, 1400, 1407, 1461, 1462, 1483, 1484, 1492, 1499, 1501, 1511, 1533, 1543, 1566, 2986, 3007, 3025, 3027, 3030, 3040, 3045, 3050, 3054, 3060, 3093, 3098, 3106, 3113, 3119, 3129, 3490, 3528, 3684
Zero-point energy: 8.793 eV
Entropy at 298.15 K (vibrations below 60 cm^-1 counted as 60): 504.6 J/(mol K)
Rotational constants (GHz): 0.855, 0.270, 0.229

37
C12H19N5O
H 1.3271 0.9240 4.0871
H -3.1317 -0.4154 -2.0472
H -0.8813 0.7244 -1.3053
O 1.8053 2.6733 2.2974
C -0.6372 -2.0310 -0.9821
C 1.8450 3.2078 0.9794
C -1.9264 -2.0852 -1.5270
C 1.2905 -0.2704 2.2360
H -1.6202 0.4883 -3.7164
H -0.7124 -1.0099 -3.8069
C 0.5572 1.9950 2.3683
H 1.7729 -1.3491 0.1088
H 1.2103 -1.3042 2.5699
H 2.8741 3.4549 0.7333
N -2.5717 -3.1242 -0.9965
C 0.2967 1.5123 0.9096
C -1.2586 -0.3523 -3.1252
H 2.0079 1.5222 -0.1507
C 0.5035 -0.0261 0.9480
H 1.2249 4.1095 0.9416
C 0.4031 -1.0052 -1.3308
N -1.6695 -3.6418 -0.1739
C -0.3074 0.1516 -2.0371
H -0.4835 -0.4933 1.0562
H 1.0986 -1.4536 -2.0460
H 2.3443 -0.0446 2.0574
C -2.4481 -1.1163 -2.5318
N -0.4919 -3.0364 -0.1190
H 0.4406 0.8279 -2.4474
H -3.0140 -1.6328 -3.3061
N 1.2212 -0.5610 -0.2043
H -1.8721 -4.4503 0.3846
H -0.7095 1.7736 0.5808
N 1.2998 2.2049 0.0990
H -0.2148 2.6799 2.7297
H -0.2783 0.4122 3.5537
C 0.7057 0.7413 3.2131

### C1Cc2n[nH]nc2[C@H](N[C@H]2CC[C@@H]3OCN[C@@H]23)C1, C12H19N5O

Harmonic vibrations (cm^-1): 34, 46, 62, 102, 118, 145, 169, 200, 218, 268, 288, 308, 364, 387, 402, 437, 450, 504, 521, 568, 587, 615, 669, 675, 712, 714, 726, 784, 807, 829, 860, 867, 892, 903, 905, 942, 945, 962, 972, 1001, 1005, 1034, 1040, 1060, 1083, 1103, 1119, 1140, 1155, 1169, 1177, 1180, 1194, 1195, 1198, 1204, 1231, 1248, 1252, 1278, 1281, 1292, 1304, 1320, 1325, 1337, 1358, 1370, 1373, 1384, 1387, 1392, 1404, 1412, 1416, 1465, 1480, 1488, 1491, 1495, 1500, 1507, 1517, 1535, 1563, 1568, 2937, 3006, 3018, 3030, 3038, 3047, 3062, 3065, 3068, 3074, 3088, 3096, 3103, 3115, 3119, 3130, 3468, 3521, 3683
Zero-point energy: 8.781 eV
Entropy at 298.15 K (vibrations below 60 cm^-1 counted as 60): 508.4 J/(mol K)
Rotational constants (GHz): 0.772, 0.285, 0.233

37
C12H19N5O
C -1.6042 -0.0876 0.4483
C 3.1031 0.8850 0.5135
C -1.3215 -2.5703 -2.2964
C 2.0044 0.1021 0.1471
C 1.8127 1.7004 2.4281
H 0.1326 -1.5977 -1.2705
H 3.8338 -0.0954 -2.2738
H -0.5640 -2.7547 -3.0550
C -2.1783 -0.5125 -1.8192
H 0.1456 0.4236 2.9481
H -4.2144 -0.4127 -1.1596
N 3.9867 0.8716 -0.4857
H 3.6557 2.5859 1.6724
C -3.3787 0.2651 -1.3326
N 3.3966 0.1068 -1.3936
C -1.7405 -1.2216 -0.5649
N -0.3453 0.6473 0.4072
H -0.1331 0.9054 -0.5483
H 1.8856 2.0656 3.4520
H -1.9114 -3.4697 -2.1276
C 1.0875 0.3548 2.4030
N -0.7060 -2.1278 -1.0473
H 0.5484 -1.1813 0.9867
H -3.7092 1.0598 -1.9968
H 1.2189 2.4238 1.8657
N 2.2076 -0.3836 -1.0792
C 0.7826 -0.1124 0.9725
O -2.2539 -1.5484 -2.7717
H -2.4300 1.8332 -0.1168
C -2.8068 0.8192 0.0109
C 3.2143 1.6006 1.8151
H 1.7001 -0.4024 2.9014
H -2.5875 -1.8425 -0.2490
H -1.3991 0.2049 -2.1225
H 3.8751 1.0445 2.4844
H -1.7337 -0.4368 1.4724
H -3.5737 0.8577 0.7817

### C1Cc2n[nH]nc2N1, C4H6N4

Harmonic vibrations (cm^-1): 168, 243, 303, 359, 471, 562, 662, 675, 720, 746, 824, 874, 944, 979, 1037, 1080, 1139, 1150, 1190, 1207, 1251, 1309, 1330, 1393, 1456, 1477, 1497, 1522, 1569, 1629, 3025, 3058, 3120, 3129, 3591, 3704
Zero-point energy: 3.062 eV
Entropy at 298.15 K (vibrations below 60 cm^-1 counted as 60): 325.2 J/(mol K)
Rotational constants (GHz): 4.937, 2.149, 1.540

14
C4H6N4
C 0.3433 -0.5637 -0.5159
H 0.8209 2.2032 1.1227
C -0.9241 -0.1123 -0.1646
C 1.3782 0.3744 0.0104
H 0.6059 0.6870 2.0164
C 0.5161 1.1641 1.0370
H 2.2308 -0.1020 0.4868
H -1.5858 1.1870 1.2659
N -1.0987 -1.8016 -1.3273
H -1.5124 -2.5998 -1.7694
N 0.2251 -1.6496 -1.2638
N -0.8874 1.0813 0.5470
H 1.7451 1.0321 -0.7785
N -1.8568 -0.9000 -0.6669